**Computed bonds broken and formed (isolated molecules, 298.15 K, bond dissociation enthalpies in kcal/mol, ±0.5 kcal/mol)**

C=NCC1CO1 + bromine, BrBr -> BrCC1CO1 + C=NBr; broken C-N in C=NCC1CO1 70.9, Br-Br in bromine, BrBr 46.0; formed C-Br in BrCC1CO1 68.1, N-Br in C=NBr 42.2; ΔH 116.9 - 110.3 = 6.6 kcal/mol

COC(C)=NCC=O + water, O -> COC(CO)=NCC=O + hydrogen, [H][H]; broken C-H in COC(C)=NCC=O 95.8, O-H in water, O 118.6; formed C-O in COC(CO)=NCC=O 86.5, H-H in hydrogen, [H][H] 104.1; ΔH 214.4 - 190.6 = 23.8 kcal/mol

CC(C)(C)C1OCOO1 + hydrogen peroxide, OO -> methanol, CO + CC(C)(O)C1OCOO1; broken C-C in CC(C)(C)C1OCOO1 87.7, O-O in hydrogen peroxide, OO 50.1; formed C-O in methanol, CO 91.8, C-O in CC(C)(O)C1OCOO1 96.1; ΔH 137.8 - 187.9 = -50.1 kcal/mol